Heats of reaction, computed (isolated molecules, 298.15 K, ±0.7 kcal/mol)

reaction: type; reaction enthalpy (kcal/mol); Gibbs energy of reaction (kcal/mol)
- Nc1ncco1 + nitric acid (O[N+](=O)[O-]) -> Nc1nc([N+](=O)[O-])co1 + water (O): nitration of the aromatic ring with nitric acid; -25.7; -24.6
- Nc1ncco1 + chlorine (ClCl) -> Nc1nc(Cl)co1 + hydrogen chloride (Cl): chlorination of the aromatic ring; -26.8; -26.4
- Nc1ncco1 + chlorine (ClCl) -> Nc1ncc(Cl)o1 + hydrogen chloride (Cl): chlorination of the aromatic ring; -25.1; -24.8
- Nc1ncco1 + nitric acid (O[N+](=O)[O-]) -> Nc1ncc([N+](=O)[O-])o1 + water (O): nitration of the aromatic ring with nitric acid; -24.7; -23.5
- O=C(O)c1coc(-c2ccccc2)n1 + nitric acid (O[N+](=O)[O-]) -> O=C(O)c1coc(-c2cccc([N+](=O)[O-])c2)n1 + water (O): nitration of the aromatic ring with nitric acid; -28.7; -27.1
- O=C(O)c1coc(-c2ccccc2)n1 + methanol (CO) -> COC(=O)c1coc(-c2ccccc2)n1 + water (O): esterification with methanol; -4.3; -3.3
- O=C(O)c1coc(-c2ccccc2)n1 + methylamine (CN) -> CNC(=O)c1coc(-c2ccccc2)n1 + water (O): condensation of the acid with methylamine; -10.6; -10.2
- O=C(O)c1coc(-c2ccccc2)n1 + nitric acid (O[N+](=O)[O-]) -> O=C(O)c1coc(-c2ccccc2[N+](=O)[O-])n1 + water (O): nitration of the aromatic ring with nitric acid; -22.6; -20.9
- O=C(O)c1coc(C(F)(F)F)n1 + chlorine (ClCl) -> O=C(O)c1nc(C(F)(F)F)oc1Cl + hydrogen chloride (Cl): chlorination of the aromatic ring; -23.6; -23.3
- O=C(O)c1coc(C(F)(F)F)n1 + methane (C) -> Cc1nc(C(=O)O)co1 + fluoroform (FC(F)F): exchange of groups with methane; -7.0; -9.0
- O=C(O)c1coc(C(F)(F)F)n1 + methanol (CO) -> COC(=O)c1coc(C(F)(F)F)n1 + water (O): esterification with methanol; -5.4; -4.4
- O=C(O)c1coc(C(F)(F)F)n1 + methane (C) -> Cc1coc(C(F)(F)F)n1 + formic acid (O=CO): exchange of groups with methane; 4.1; 1.7
- O=C(O)c1coc(C2CC2)n1 + methylamine (CN) -> CNC(=O)c1coc(C2CC2)n1 + water (O): condensation of the acid with methylamine; -10.2; -9.7
- O=C(O)c1coc(C2CC2)n1 + methanol (CO) -> COC(=O)c1coc(C2CC2)n1 + water (O): esterification with methanol; -4.2; -3.3
- O=C(O)c1coc(C2CC2)n1 + chlorine (ClCl) -> O=C(O)c1coc(C2(Cl)CC2)n1 + hydrogen chloride (Cl): chlorination of a saturated carbon; -24.5; -23.6
- O=C(O)c1coc(C2CC2)n1 + hydrogen ([H][H]) -> CC(C)c1nc(C(=O)O)co1: opening of the three-membered ring with hydrogen; -36.7; -28.7